## Calculated conformers (gas phase, atoms numbered as in the SMILES, hydrogens last, ±0.1 kcal/mol)

### C=CCN/C=C\[C@@H]1CO1

conformer: shape, energy above the lowest (kcal/mol)
1: C1-C2-C3-N4 2°; C2-C3-N4-C5 77°; C3-N4-C5-C6 -157°; C5-C6-C7-C8 91°; hydrogen bond N4-H···O9 2.08 Å, 0.00
2: C1-C2-C3-N4 123°; C2-C3-N4-C5 164°; C3-N4-C5-C6 154°; C5-C6-C7-C8 54°; hydrogen bond N4-H···O9 2.07 Å, 0.08
3: C1-C2-C3-N4 -123°; C2-C3-N4-C5 -78°; C3-N4-C5-C6 154°; C5-C6-C7-C8 54°; hydrogen bond N4-H···O9 2.07 Å, 0.20
4: C1-C2-C3-N4 -7°; C2-C3-N4-C5 165°; C3-N4-C5-C6 154°; C5-C6-C7-C8 54°; hydrogen bond N4-H···O9 2.06 Å, 0.33
5: C1-C2-C3-N4 122°; C2-C3-N4-C5 77°; C3-N4-C5-C6 -154°; C5-C6-C7-C8 77°; hydrogen bond N4-H···O9 2.06 Å, 0.67

### C=CCN/C=C/C=O

1: C1-C2-C3-N4 -119°; C2-C3-N4-C5 -172°; C3-N4-C5-C6 7°; C5-C6-C7-O8 180°, 0.00
2: C1-C2-C3-N4 0°; C2-C3-N4-C5 79°; C3-N4-C5-C6 -1°; C5-C6-C7-O8 180°, 0.11
3: C1-C2-C3-N4 125°; C2-C3-N4-C5 77°; C3-N4-C5-C6 9°; C5-C6-C7-O8 -180°, 0.41
4: C1-C2-C3-N4 -126°; C2-C3-N4-C5 75°; C3-N4-C5-C6 -1°; C5-C6-C7-O8 -180°, 0.56
5: C1-C2-C3-N4 -14°; C2-C3-N4-C5 171°; C3-N4-C5-C6 -9°; C5-C6-C7-O8 -180°, 0.62

### C=CCN/C=C\CC#N

1: C1-C2-C3-N4 3°; C2-C3-N4-C5 75°; C3-N4-C5-C6 -165°; C5-C6-C7-C8 57°, 0.00
2: C1-C2-C3-N4 120°; C2-C3-N4-C5 164°; C3-N4-C5-C6 157°; C5-C6-C7-C8 -52°, 0.85
3: C1-C2-C3-N4 -7°; C2-C3-N4-C5 163°; C3-N4-C5-C6 158°; C5-C6-C7-C8 -51°, 1.28
4: C1-C2-C3-N4 122°; C2-C3-N4-C5 77°; C3-N4-C5-C6 -153°; C5-C6-C7-C8 119°, 2.39